Calculated conformers of CS(=O)(=O)BCc1ccc([N+](=O)[O-])cc1 (gas phase, atoms numbered as in the SMILES, hydrogens last, from a machine-learned potential, ±0.1 kcal/mol):

conformer  shape                                                                       ΔE (kcal/mol)
1          C1-S2-B5-C6 -157°; S2-B5-C6-C7 104°; B5-C6-C7-C8 -83°; C9-C10-N11-O12 180°  0.00
2          C1-S2-B5-C6 179°; S2-B5-C6-C7 -179°; B5-C6-C7-C8 90°; C9-C10-N11-O12 -180°  2.29
3          C1-S2-B5-C6 180°; S2-B5-C6-C7 0°; B5-C6-C7-C8 89°; C9-C10-N11-O12 0°        2.69